## Reaction energies, calculated (gas phase, 298.15 K, from a machine-learned potential, ±4 kJ/mol)

reaction: reaction enthalpy (kJ/mol), Gibbs energy of reaction (kJ/mol)
- CC(C)(C)c1ccc2cccc(Br)c2c1 + ClCl (chlorine) ⇌ CC(C)(C)c1cc(Cl)c2cccc(Br)c2c1 + Cl (hydrogen chloride): -122.0, -119.5
- CC(C)(C)c1ccc2cccc(Br)c2c1 + Cl (hydrogen chloride) ⇌ CC(C)(C)c1ccc2cccc(Cl)c2c1 + Br (hydrogen bromide): 4.5, 4.4
- CC(C)(C)c1ccc2cccc(Br)c2c1 + C (methane) ⇌ CC (ethane) + CC(C)c1ccc2cccc(Br)c2c1: 17.0, 9.8
- CC(C)(C)c1ccc2cccc(Br)c2c1 + O[N+](=O)[O-] (nitric acid) ⇌ CC(C)(C)c1ccc2cc([N+](=O)[O-])cc(Br)c2c1 + O (water): -125.2, -118.7
- CC(C)(C)c1ccc2cccc(Br)c2c1 + ClCl (chlorine) ⇌ CC(C)(CCl)c1ccc2cccc(Br)c2c1 + Cl (hydrogen chloride): -118.3, -115.0
- CC(C)(C)c1ccc2cccc(Br)c2c1 + O[N+](=O)[O-] (nitric acid) ⇌ CC(C)(C)c1ccc2cccc(Br)c2c1[N+](=O)[O-] + O (water): -58.2, -48.7
- CC(C)(C)c1ccc2cccc(Br)c2c1 + ClCl (chlorine) ⇌ CC(C)(C)c1ccc2cc(Cl)cc(Br)c2c1 + Cl (hydrogen chloride): -120.9, -118.4
- CC(C)(C)c1ccc2cccc(C#N)c2c1 + ClCl (chlorine) ⇌ CC(C)(C)c1cc2c(C#N)cccc2cc1Cl + Cl (hydrogen chloride): -104.7, -101.3
- CC(C)(C)c1ccc2cccc(C#N)c2c1 + ClCl (chlorine) ⇌ CC(C)(CCl)c1ccc2cccc(C#N)c2c1 + Cl (hydrogen chloride): -117.8, -114.0
- CC(C)(C)c1ccc2cccc(C#N)c2c1 + C (methane) ⇌ C#N (hydrogen cyanide) + Cc1cccc2ccc(C(C)(C)C)cc12: 42.2, 40.5
- CC(C)(C)c1ccc2cccc(C#N)c2c1 + O[N+](=O)[O-] (nitric acid) ⇌ CC(C)(C)c1ccc2ccc([N+](=O)[O-])c(C#N)c2c1 + O (water): -100.3, -93.5
- CC(C)(C)c1ccc2cccc(C#N)c2c1 + O[N+](=O)[O-] (nitric acid) ⇌ CC(C)(C)c1ccc2cccc(C#N)c2c1[N+](=O)[O-] + O (water): -61.8, -53.0
- CC(C)(C)c1ccc2cccc(C#N)c2c1 + O (water) ⇌ CC(C)(C)c1ccc2cccc(C(N)=O)c2c1: -62.0, -14.2
- CC(C)(C)c1ccc2cccc(C#N)c2c1 + ClCl (chlorine) ⇌ CC(C)(C)c1ccc2cccc(C#N)c2c1Cl + Cl (hydrogen chloride): -71.5, -67.2
- CC(C)(C)c1ccc2cccc(C(F)(F)F)c2c1 + ClCl (chlorine) ⇌ CC(C)(CCl)c1ccc2cccc(C(F)(F)F)c2c1 + Cl (hydrogen chloride): -117.9, -114.6
- CC(C)(C)c1ccc2cccc(C(F)(F)F)c2c1 + C (methane) ⇌ CC(C)C (isobutane) + Cc1ccc2cccc(C(F)(F)F)c2c1: 14.0, 2.3
- CC(C)(C)c1ccc2cccc(C(F)(F)F)c2c1 + ClCl (chlorine) ⇌ CC(C)(C)c1ccc2c(Cl)ccc(C(F)(F)F)c2c1 + Cl (hydrogen chloride): -121.0, -118.7
- CC(C)(C)c1ccc2cccc(C(F)(F)F)c2c1 + O[N+](=O)[O-] (nitric acid) ⇌ CC(C)(C)c1ccc2c([N+](=O)[O-])ccc(C(F)(F)F)c2c1 + O (water): -106.3, -100.5
- CC(C)(C)c1ccc2cccc(C(F)(F)F)c2c1 + O[N+](=O)[O-] (nitric acid) ⇌ CC(C)(C)c1ccc2cc([N+](=O)[O-])cc(C(F)(F)F)c2c1 + O (water): -123.8, -117.4
- CC(C)(C)c1ccc2cccc(C(F)(F)F)c2c1 + C (methane) ⇌ CC (ethane) + CC(C)c1ccc2cccc(C(F)(F)F)c2c1: 16.8, 9.4
- CC(C)(C)c1ccc2cccc(C(F)(F)F)c2c1 + ClCl (chlorine) ⇌ CC(C)(C)c1cc(Cl)c2cccc(C(F)(F)F)c2c1 + Cl (hydrogen chloride): -121.6, -119.1